Computed conformers (gas phase, atoms numbered as in the SMILES, hydrogens last, from a machine-learned potential, ±0.1 kcal/mol)

CS(=O)(=O)CBr:

conformer: shape, energy above the lowest (kcal/mol)
1: C1-S2-C5-Br6 60°, 0.00
2: C1-S2-C5-Br6 180°, 2.25

CS(=O)(=O)CC1CC1:

1: C1-S2-C5-C6 64°; S2-C5-C6-C7 -161°, 0.00
2: C1-S2-C5-C6 -56°; S2-C5-C6-C7 -143°, 0.68
3: C1-S2-C5-C6 176°; S2-C5-C6-C7 81°, 0.81

CS(=O)(=O)COC(F)(F)F:

1: C1-S2-C5-O6 -56°; S2-C5-O6-C7 -166°; C5-O6-C7-F8 -178°, 0.00
2: C1-S2-C5-O6 -61°; S2-C5-O6-C7 130°; C5-O6-C7-F8 59°, 0.01
3: C1-S2-C5-O6 51°; S2-C5-O6-C7 81°; C5-O6-C7-F8 148°, 1.18
4: C1-S2-C5-O6 180°; S2-C5-O6-C7 180°; C5-O6-C7-F8 60°, 3.51

CS(=O)(=O)CS(C)(=O)=O:

1: C1-S2-C5-S6 69°; S2-C5-S6-C7 70°, 0.00
2: C1-S2-C5-S6 -163°; S2-C5-S6-C7 -39°, 4.91
3: C1-S2-C5-S6 96°; S2-C5-S6-C7 -47°, 6.92

CS(=O)(=O)Cc1ccc(C(F)(F)F)cc1:

1: C1-S2-C5-C6 -56°; S2-C5-C6-C7 111°; C8-C9-C10-F11 152°, 0.00
2: C1-S2-C5-C6 -56°; S2-C5-C6-C7 110°; C8-C9-C10-F11 86°, 0.01
3: C1-S2-C5-C6 -180°; S2-C5-C6-C7 89°; C8-C9-C10-F11 88°, 0.97

CS(=O)(=O)Cc1ccc(Cl)cc1:

1: C1-S2-C5-C6 56°; S2-C5-C6-C7 69°, 0.00
2: C1-S2-C5-C6 180°; S2-C5-C6-C7 -89°, 1.13